# Calculated acidities (isolated molecules, 298.15 K, machine-learned potential, ±1.9 kJ/mol)

## COCC(O)CSC

ion formed: atom, deprotonation enthalpy (kJ/mol)
COCC([O-])CSC: O, 1535.4

## COOCC(C)O

COOCC(C)[O-]: O, 1557.2